Computed electron affinities of radicals (isolated molecules, 298.15 K, ±0.02 eV)

radical                 anion                    electron affinity (eV)
N#CN1CCO[C](C(N)=O)C1   N#CN1CCO[C-](C(N)=O)C1   1.797
N#CN1CCOC(C([NH])=O)C1  N#CN1CCOC(C([NH-])=O)C1  3.386
N#CN1CCOC(C[NH])C1      N#CN1CCOC(C[NH-])C1      1.307